Conformers, calculated (gas phase, atoms numbered as in the SMILES, hydrogens last, ±0.004 eV)

**CS[C@@H]1OCC[C@@H]2OCC[C@H](OCCC(C)=O)S[C@@H]21**

conformer	shape	ΔE (eV)
1	C1-S2-C3-O4 -73°; C10-C11-O12-C13 161°; C11-O12-C13-C14 178°; O12-C13-C14-C15 177°; C13-C14-C15-C16 179°; S2 on C3 equatorial; O8 on C7 equatorial; S18 on C19 axial	0.000
2	C1-S2-C3-O4 -70°; C10-C11-O12-C13 161°; C11-O12-C13-C14 169°; O12-C13-C14-C15 -177°; C13-C14-C15-C16 88°; S2 on C3 equatorial; O8 on C7 equatorial; S18 on C19 axial	0.096
3	C1-S2-C3-O4 35°; C10-C11-O12-C13 166°; C11-O12-C13-C14 114°; O12-C13-C14-C15 -178°; C13-C14-C15-C16 93°; S2 on C3 equatorial; O8 on C7 equatorial; S18 on C19 axial	0.137
4	C1-S2-C3-O4 -64°; C10-C11-O12-C13 168°; C11-O12-C13-C14 -62°; O12-C13-C14-C15 -43°; C13-C14-C15-C16 -59°	0.200
5	C1-S2-C3-O4 -66°; C10-C11-O12-C13 162°; C11-O12-C13-C14 179°; O12-C13-C14-C15 178°; C13-C14-C15-C16 177°	0.201

**CS[C@@H]1OCC[C@@H]2OCC[C@H](OCCC(C)=O)S[C@H]21**

conformer	shape	ΔE (eV)
1	C1-S2-C3-O4 -57°; C10-C11-O12-C13 166°; C11-O12-C13-C14 -179°; O12-C13-C14-C15 62°; C13-C14-C15-C16 -114°; S2 on C3 equatorial; O8 on C7 equatorial; S18 on C19 equatorial	0.000
2	C1-S2-C3-O4 -60°; C10-C11-O12-C13 163°; C11-O12-C13-C14 177°; O12-C13-C14-C15 -59°; C13-C14-C15-C16 -45°	0.108
3	C1-S2-C3-O4 -57°; C10-C11-O12-C13 167°; C11-O12-C13-C14 -79°; O12-C13-C14-C15 -175°; C13-C14-C15-C16 175°; S2 on C3 equatorial; O8 on C7 equatorial; S18 on C19 equatorial	0.116
4	C1-S2-C3-O4 -63°; C10-C11-O12-C13 165°; C11-O12-C13-C14 -86°; O12-C13-C14-C15 -177°; C13-C14-C15-C16 172°	0.130
5	C1-S2-C3-O4 69°; C10-C11-O12-C13 69°; C11-O12-C13-C14 162°; O12-C13-C14-C15 -64°; C13-C14-C15-C16 104°; S2 on C3 equatorial; O8 on C7 equatorial; S18 on C19 equatorial	0.164

**CS[C@@H]1OCC[C@H]2OCC[C@@H](OCCC(C)=O)S[C@H]21**

conformer	shape	ΔE (eV)
1	C1-S2-C3-O4 -59°; C10-C11-O12-C13 -164°; C11-O12-C13-C14 -178°; O12-C13-C14-C15 -59°; C13-C14-C15-C16 108°	0.000
2	C1-S2-C3-O4 -62°; C10-C11-O12-C13 -169°; C11-O12-C13-C14 163°; O12-C13-C14-C15 -70°; C13-C14-C15-C16 154°	0.003
3	C1-S2-C3-O4 -66°; C10-C11-O12-C13 -162°; C11-O12-C13-C14 168°; O12-C13-C14-C15 -68°; C13-C14-C15-C16 151°	0.064
4	C1-S2-C3-O4 -63°; C10-C11-O12-C13 -172°; C11-O12-C13-C14 175°; O12-C13-C14-C15 -57°; C13-C14-C15-C16 -45°; S2 on C3 axial; O8 on C7 equatorial; S18 on C19 axial	0.081
5	C1-S2-C3-O4 -68°; C10-C11-O12-C13 -161°; C11-O12-C13-C14 85°; O12-C13-C14-C15 177°; C13-C14-C15-C16 -178°	0.150